**Geometry and vibrations of COC(=O)[C@@H](N)C(=O)NCCl, C5H9ClN2O3, calculated (isolated molecules, Å, at the energy minimum)**

Frequencies (harmonic, cm-1): 29, 49, 64, 75, 102, 151, 206, 221, 264, 282, 321, 341, 371, 420, 527, 572, 669, 692, 720, 745, 805, 888, 899, 972, 1021, 1045, 1123, 1148, 1185, 1206, 1222, 1229, 1247, 1284, 1339, 1345, 1418, 1481, 1483, 1498, 1506, 1547, 1672, 1769, 1797, 3070, 3094, 3123, 3156, 3188, 3198, 3491, 3577, 3590
Zero-point energy: 409.4 kJ/mol
Entropy at 298.15 K (vibrations below 60 cm^-1 counted as 60): 465.2 J/(mol K)
Rotational constants (GHz): 1.836, 0.453, 0.432

20
COC(=O)[C@@H](N)C(=O)NCCl
H 3.922 0.631 -1.520
H -2.025 -0.757 1.284
C 0.314 -0.090 0.857
O -0.263 -1.035 -1.285
H -0.724 1.461 1.623
C -2.829 -1.700 -0.435
C -0.611 -0.793 -0.149
N -0.446 0.534 1.927
H 0.134 0.656 2.744
C 1.161 0.902 0.077
H 3.349 2.111 -0.697
O 0.831 2.048 -0.092
N -1.812 -1.151 0.380
H 0.962 -0.865 1.266
C 3.055 1.213 -1.233
Cl -3.929 -0.438 -1.111
O 2.283 0.356 -0.380
H 2.468 1.486 -2.105
H -3.463 -2.369 0.133
H -2.377 -2.198 -1.284